## Calculated proton affinities (gas phase, 298.15 K, from a machine-learned potential, ±0.5 kcal/mol)

### CN(C)C(=O)C(=O)[Si](C)(C)C

ion formed: atom, proton affinity (kcal/mol)
CN(C)C(=[OH+])C(=O)[Si](C)(C)C: O, 215.7
CN(C)C(=O)C(=[OH+])[Si](C)(C)C: O, 202.5

### C[Si](C)(C)c1c[nH]cn1

C[Si](C)(C)c1c[nH]c[nH+]1: N, 234.8

### CCCNS(=O)(=O)c1cccc(S)c1

CCCNS(=O)(=[OH+])c1cccc(S)c1: O, 199.6
CCCNS(=O)(=O)c1cccc([SH2+])c1: S, 184.4